Enthalpies of isomers, computed (isolated molecules, 298.15 K, ±0.9 kJ/mol)

C8H9FO:

isomer: relative enthalpy (kJ/mol)
C=C/C=C(/F)C(=O)C(=C)C: 7
C=C/C=C(\F)C(=O)C(=C)C: 0

C9H17NOS:

COC[C@@]12CCN[C@H]1CSCC2: 10
COC[C@@]12CCN[C@@H]1CSCC2: 0